## Calculated bond dissociation enthalpy by substituent (gas phase, 298.15 K, machine-learned potential, ±0.5 kcal/mol)

substituent	molecule	product	bond dissociation enthalpy (kcal/mol)
aminomethyl	NCCC(=O)C(O)CCl	NCCC(=O)[C](O)CCl + [H]	80.0
H	CC(=O)C(O)CCl	CC(=O)[C](O)CCl + [H]	80.3
methoxymethyl	COCCC(=O)C(O)CCl	COCCC(=O)[C](O)CCl + [H]	79.5
dimethylphosphino	CP(C)CC(=O)C(O)CCl	CP(C)CC(=O)[C](O)CCl + [H]	79.3
methylthio	CSCC(=O)C(O)CCl	CSCC(=O)[C](O)CCl + [H]	79.6
chloromethyl	O=C(CCCl)C(O)CCl	O=C(CCCl)[C](O)CCl + [H]	79.4
hydroxy	O=C(CO)C(O)CCl	O=C(CO)[C](O)CCl + [H]	79.8
methylsulfonyl	CS(=O)(=O)CC(=O)C(O)CCl	CS(=O)(=O)CC(=O)[C](O)CCl + [H]	81.8

substituent	molecule	product	bond dissociation enthalpy (kcal/mol)
formyl	NCC(=O)c1cccc(C=O)c1	NCC(=O)c1[c]ccc(C=O)c1 + [H]	111.9
fluoro	NCC(=O)c1cccc(F)c1	NCC(=O)c1[c]ccc(F)c1 + [H]	112.7
vinyl	C=Cc1cccc(C(=O)CN)c1	C=Cc1cc[c]c(C(=O)CN)c1 + [H]	112.0
ethynyl	C#Cc1cccc(C(=O)CN)c1	C#Cc1cc[c]c(C(=O)CN)c1 + [H]	112.1
nitro	NCC(=O)c1cccc([N+](=O)[O-])c1	NCC(=O)c1[c]ccc([N+](=O)[O-])c1 + [H]	112.8
carbamoyl	NCC(=O)c1cccc(C(N)=O)c1	NCC(=O)c1[c]ccc(C(N)=O)c1 + [H]	111.9
dimethylamino	CN(C)c1cccc(C(=O)CN)c1	CN(C)c1cc[c]c(C(=O)CN)c1 + [H]	112.8
acetyl	CC(=O)c1cccc(C(=O)CN)c1	CC(=O)c1cc[c]c(C(=O)CN)c1 + [H]	111.8
H	NCC(=O)c1ccccc1	NCC(=O)c1[c]cccc1 + [H]	111.5
trifluoromethyl	NCC(=O)c1cccc(C(F)(F)F)c1	NCC(=O)c1[c]ccc(C(F)(F)F)c1 + [H]	112.2
carboxy	NCC(=O)c1cccc(C(=O)O)c1	NCC(=O)c1[c]ccc(C(=O)O)c1 + [H]	112.6
methylsulfonyl	CS(=O)(=O)c1cccc(C(=O)CN)c1	CS(=O)(=O)c1cc[c]c(C(=O)CN)c1 + [H]	112.5
isopropyl	CC(C)c1cccc(C(=O)CN)c1	CC(C)c1cc[c]c(C(=O)CN)c1 + [H]	111.9
cyano	N#Cc1cccc(C(=O)CN)c1	N#Cc1cc[c]c(C(=O)CN)c1 + [H]	112.2
methyl	Cc1cccc(C(=O)CN)c1	Cc1cc[c]c(C(=O)CN)c1 + [H]	111.9
chloro	NCC(=O)c1cccc(Cl)c1	NCC(=O)c1[c]ccc(Cl)c1 + [H]	112.4
bromo	NCC(=O)c1cccc(Br)c1	NCC(=O)c1[c]ccc(Br)c1 + [H]	112.3
methoxy	COc1cccc(C(=O)CN)c1	COc1cc[c]c(C(=O)CN)c1 + [H]	112.7
hydroxymethyl	NCC(=O)c1cccc(CO)c1	NCC(=O)c1[c]ccc(CO)c1 + [H]	111.8
amino	NCC(=O)c1cccc(N)c1	NCC(=O)c1[c]ccc(N)c1 + [H]	112.7
aminomethyl	NCC(=O)c1cccc(CN)c1	NCC(=O)c1[c]ccc(CN)c1 + [H]	111.8
benzyl	NCC(=O)c1cccc(Cc2ccccc2)c1	NCC(=O)c1[c]ccc(Cc2ccccc2)c1 + [H]	112.1
methoxycarbonyl	COC(=O)c1cccc(C(=O)CN)c1	COC(=O)c1cc[c]c(C(=O)CN)c1 + [H]	112.1
phenyl	NCC(=O)c1cccc(-c2ccccc2)c1	NCC(=O)c1[c]ccc(-c2ccccc2)c1 + [H]	112.0
mercapto	NCC(=O)c1cccc(S)c1	NCC(=O)c1[c]ccc(S)c1 + [H]	112.3
ethyl	CCc1cccc(C(=O)CN)c1	CCc1cc[c]c(C(=O)CN)c1 + [H]	111.8
hydroxy	NCC(=O)c1cccc(O)c1	NCC(=O)c1[c]ccc(O)c1 + [H]	112.7
tert-butyl	CC(C)(C)c1cccc(C(=O)CN)c1	CC(C)(C)c1cc[c]c(C(=O)CN)c1 + [H]	111.9
acetamido	CC(=O)Nc1cccc(C(=O)CN)c1	CC(=O)Nc1cc[c]c(C(=O)CN)c1 + [H]	112.4
methylthio	CSc1cccc(C(=O)CN)c1	CSc1cc[c]c(C(=O)CN)c1 + [H]	112.3
cyclopropyl	NCC(=O)c1cccc(C2CC2)c1	NCC(=O)c1[c]ccc(C2CC2)c1 + [H]	112.1
acetoxy	CC(=O)Oc1cccc(C(=O)CN)c1	CC(=O)Oc1cc[c]c(C(=O)CN)c1 + [H]	112.3

substituent	molecule	product	bond dissociation enthalpy (kcal/mol)
methoxycarbonyl	COC(=O)c1cocc1C(C)=O	COC(=O)c1co[c]c1C(C)=O + [H]	121.1
phenyl	CC(=O)c1cocc1-c1ccccc1	CC(=O)c1[c]occ1-c1ccccc1 + [H]	118.9
isopropyl	CC(=O)c1cocc1C(C)C	CC(=O)c1[c]occ1C(C)C + [H]	118.7
carbamoyl	CC(=O)c1cocc1C(N)=O	CC(=O)c1[c]occ1C(N)=O + [H]	118.8
methyl	CC(=O)c1cocc1C	CC(=O)c1[c]occ1C + [H]	118.9
benzyl	CC(=O)c1cocc1Cc1ccccc1	CC(=O)c1[c]occ1Cc1ccccc1 + [H]	118.7
hydroxy	CC(=O)c1cocc1O	CC(=O)c1[c]occ1O + [H]	118.6
acetyl	CC(=O)c1cocc1C(C)=O	CC(=O)c1[c]occ1C(C)=O + [H]	119.1
amino	CC(=O)c1cocc1N	CC(=O)c1[c]occ1N + [H]	118.7
ethynyl	C#Cc1cocc1C(C)=O	C#Cc1co[c]c1C(C)=O + [H]	120.7
methoxy	COc1cocc1C(C)=O	COc1co[c]c1C(C)=O + [H]	120.6
mercapto	CC(=O)c1cocc1S	CC(=O)c1[c]occ1S + [H]	119.0
H	CC(=O)c1ccoc1	CC(=O)c1[c]occ1 + [H]	119.5
carboxy	CC(=O)c1cocc1C(=O)O	CC(=O)c1[c]occ1C(=O)O + [H]	119.4
trifluoromethyl	CC(=O)c1cocc1C(F)(F)F	CC(=O)c1[c]occ1C(F)(F)F + [H]	120.1
tert-butyl	CC(=O)c1cocc1C(C)(C)C	CC(=O)c1[c]occ1C(C)(C)C + [H]	118.4
dimethylamino	CC(=O)c1cocc1N(C)C	CC(=O)c1[c]occ1N(C)C + [H]	118.2
chloro	CC(=O)c1cocc1Cl	CC(=O)c1[c]occ1Cl + [H]	120.1
nitro	CC(=O)c1cocc1[N+](=O)[O-]	CC(=O)c1[c]occ1[N+](=O)[O-] + [H]	121.9
methylthio	CSc1cocc1C(C)=O	CSc1co[c]c1C(C)=O + [H]	118.3
formyl	CC(=O)c1cocc1C=O	CC(=O)c1[c]occ1C=O + [H]	119.7
ethyl	CCc1cocc1C(C)=O	CCc1co[c]c1C(C)=O + [H]	118.8
cyclopropyl	CC(=O)c1cocc1C1CC1	CC(=O)c1[c]occ1C1CC1 + [H]	118.8
cyano	CC(=O)c1cocc1C#N	CC(=O)c1[c]occ1C#N + [H]	121.6
acetamido	CC(=O)Nc1cocc1C(C)=O	CC(=O)Nc1co[c]c1C(C)=O + [H]	119.0
acetoxy	CC(=O)Oc1cocc1C(C)=O	CC(=O)Oc1co[c]c1C(C)=O + [H]	119.1
methylsulfonyl	CC(=O)c1cocc1S(C)(=O)=O	CC(=O)c1[c]occ1S(C)(=O)=O + [H]	119.8
hydroxymethyl	CC(=O)c1cocc1CO	CC(=O)c1[c]occ1CO + [H]	119.0
aminomethyl	CC(=O)c1cocc1CN	CC(=O)c1[c]occ1CN + [H]	118.8
fluoro	CC(=O)c1cocc1F	CC(=O)c1[c]occ1F + [H]	120.7
bromo	CC(=O)c1cocc1Br	CC(=O)c1[c]occ1Br + [H]	119.7